Calculated positions (bohr) and forces (hartree/bohr, ±0.00018), a distorted molecule. Atoms in the order of the SMILES, hydrogens last

# CC#CCOC(C)=O

Energy above the relaxed shape: 0.0258 hartree

atom x y z Fx Fy Fz
C1 4.770 -1.474 -5.162 -0.0323 0.0021 0.0243
C2 2.408 -1.347 -3.420 0.2419 -0.0143 -0.1805
C3 0.733 -1.244 -2.167 -0.2017 0.0122 0.1510
C4 -1.492 -1.158 -0.552 0.0003 0.0001 0.0000
O5 -1.005 0.585 1.477 -0.0004 -0.0001 -0.0001
C6 -2.947 0.844 3.103 0.0005 -0.0002 -0.0004
C7 -2.308 2.691 5.151 -0.0001 0.0006 -0.0001
O8 -4.911 -0.284 2.888 -0.0002 0.0000 0.0001
H9 4.304 -0.871 -7.072 -0.0025 0.0000 0.0020
H10 5.510 -3.390 -5.248 -0.0026 0.0002 0.0017
H11 6.253 -0.244 -4.442 -0.0027 -0.0001 0.0015
H12 -3.149 -0.529 -1.596 -0.0001 -0.0001 0.0001
H13 -1.912 -3.010 0.238 -0.0002 0.0001 0.0000
H14 -0.632 2.057 6.156 0.0001 -0.0001 0.0001
H15 -1.879 4.522 4.316 -0.0001 -0.0003 0.0001
H16 -3.892 2.856 6.439 0.0001 -0.0001 -0.0001